Geometry (computed, gas phase, Å, at the energy minimum):

**C=C(/C=C\c1ccc(N)cc1)CCl, C11H12ClN**

Rotational constants (GHz): 1.380, 0.353, 0.321

25
C=C(/C=C\c1ccc(N)cc1)CCl C11H12ClN
C -0.7035 -1.8988 0.7322
C -1.3329 2.3744 -2.5353
H 2.7653 -0.3067 1.2206
C -0.2382 -0.9630 -0.1769
Cl -1.6429 0.8927 -3.5064
H 1.9382 -1.9536 2.8479
H -1.3835 -3.3350 2.7711
C -1.0211 2.2387 -0.1043
C 1.3205 -1.6719 2.0048
H -0.8436 -0.7069 -1.0354
C 1.5381 0.6265 -0.9724
N -0.3827 -3.2412 2.7273
C 0.8750 1.6265 -1.5729
H 1.4104 2.1997 -2.3232
H 2.5868 0.5126 -1.2256
C -0.5120 2.0582 -1.3273
C 0.0649 -2.2578 1.8434
C 1.7852 -0.7452 1.0817
H -0.8175 3.0599 -3.2038
H -1.6654 -2.3701 0.5752
H -2.3019 2.7815 -2.2664
H 0.0212 -3.1875 3.6472
H -2.0419 2.5695 0.0304
H -0.4287 2.0533 0.7800
C 1.0102 -0.3558 -0.0119

**C=C(/C=C\c1ccc(N)cc1)CN, C11H14N2**

Rotational constants (GHz): 1.665, 0.453, 0.429

27
C=C(/C=C\c1ccc(N)cc1)CN C11H14N2
C -0.5335 2.2465 -0.7972
C -0.1891 -0.9170 -1.0358
H 1.0102 2.1652 2.0351
H 0.7774 -2.8071 -1.3324
H -2.5688 -0.2908 1.2750
N 1.1538 1.2408 1.6488
H 0.3366 -0.4424 -1.8538
C -1.5770 -2.1641 1.0116
H 0.4941 -4.5813 0.2820
C -1.8244 -0.8345 0.7071
H -2.1271 -2.6481 1.8082
H -0.6371 -4.5199 1.4974
H 2.7045 1.6888 0.3427
C -1.1181 -0.1745 -0.3034
H -0.9696 3.1935 -1.0966
C 0.9259 2.2999 -0.6246
H 2.6670 3.4073 -1.0873
H 1.6946 0.3425 -0.1287
H 0.2503 0.7847 1.6406
C 0.0575 -2.2509 -0.7460
C 1.6705 1.3470 0.2882
H -2.4541 1.4823 -0.7133
H 1.0964 4.0254 -1.8426
C -1.4024 1.2362 -0.6094
N -0.4124 -4.2420 0.5568
C -0.6236 -2.8889 0.2924
C 1.5984 3.3015 -1.2146

**C=C(/C=C\c1ccc(N)cc1)Cc1ccccc1, C17H17N**

Rotational constants (GHz): 0.599, 0.401, 0.301

35
C=C(/C=C\c1ccc(N)cc1)Cc1ccccc1 C17H17N
C -0.9390 0.9025 1.0798
C -2.7437 -0.4756 0.2276
H 0.0793 -1.8065 1.0815
H -0.3338 -1.8909 -1.2769
C 2.3286 0.8493 -1.7785
H 1.5713 1.0112 -3.7824
C 1.2610 -0.7912 -0.3576
H 3.0777 -2.2493 2.6303
H -1.7596 -0.7927 2.1020
N -3.7167 -0.0283 -1.9515
C 1.6175 -0.7866 2.1716
C 1.0839 0.5167 2.5831
C 0.4252 -1.1321 -1.4209
H 2.8723 0.4805 0.2645
C -2.8393 0.3146 -0.9177
H 1.6597 0.9779 3.3790
H -2.0565 2.0438 -1.9244
H -4.5257 -0.5453 -1.6491
H -0.1317 -0.7630 -3.4559
C 1.1258 -1.5290 0.9556
C -1.0714 1.7119 -0.0521
H -3.9826 0.7477 -2.5349
C 0.5351 -0.4925 -2.6487
H -0.0599 2.2333 2.5493
C 1.4872 0.5053 -2.8306
H -0.4165 2.5651 -0.1727
H 3.0048 -0.7957 3.7712
C -1.9963 1.4212 -1.0406
C 0.0544 1.2450 2.1147
H 3.0716 1.6237 -1.9110
C -1.8088 -0.1793 1.2117
H -3.4041 -1.3255 0.3472
H 1.6884 -2.4634 0.8913
C 2.2181 0.2025 -0.5514
C 2.6235 -1.3053 2.8965

**C=C(/C=C\c1ccc(N)cc1)c1ccccc1, C16H15N**

Rotational constants (GHz): 0.694, 0.422, 0.315

32
C=C(/C=C\c1ccc(N)cc1)c1ccccc1 C16H15N
C 2.7224 2.4761 -1.0951
C 2.0991 -0.1228 1.4433
C 0.6809 -0.4638 1.5933
H 3.7477 0.8536 0.6634
C -0.3526 -1.0252 -2.2010
C -2.0291 -1.2067 1.8301
H 3.6035 2.8690 -0.6066
C 0.3161 -1.7642 1.9514
N -3.3707 -1.5614 1.9865
C -1.6741 0.1077 1.5181
C -0.3419 0.4694 1.4046
H 2.3663 2.9867 -1.9782
H -1.9526 1.8928 -2.8253
C 2.6846 0.6835 0.5369
C -1.1921 1.2108 -2.4708
C -0.0770 1.7063 -1.8052
C -1.0147 -2.1383 2.0586
H 2.7615 -0.5846 2.1684
H -4.0102 -0.9941 1.4554
H -0.0892 1.4938 1.1696
H 0.0178 2.7694 -1.6280
C -1.3354 -0.1578 -2.6682
H -0.4551 -2.0910 -2.3510
H -2.4494 0.8481 1.3678
H -1.2724 -3.1554 2.3250
H -2.2057 -0.5460 -3.1784
H 1.0892 -2.5016 2.1273
C 0.9109 0.8439 -1.3258
H -3.5556 -2.5413 1.8521
C 2.1037 1.3789 -0.6227
C 0.7597 -0.5288 -1.5347
H 1.5142 -1.2073 -1.1609

**C=C(/C=C/c1ccc(N)cc1)c1ccncc1, C15H14N2**

Rotational constants (GHz): 1.155, 0.192, 0.171

31
C=C(/C=C/c1ccc(N)cc1)c1ccncc1 C15H14N2
H 3.6768 0.0375 -2.3625
C -0.0691 -0.1952 0.0361
C 0.0977 -0.8577 -1.1225
C 1.6897 3.2418 -2.0096
H 0.7317 -2.2487 -3.2990
H -3.7252 -2.4745 4.4697
C 0.9911 2.0422 -2.0082
C -0.9536 -0.5765 1.1342
C -1.7083 -1.7565 1.1480
C 3.6853 2.1844 -2.2516
H 1.8813 -1.0044 -4.0477
H -0.0858 2.0400 -1.9160
H 1.1572 4.1795 -1.9146
H -0.4491 -1.7766 -1.3013
C -2.6452 -1.2077 3.3094
C 1.2231 -1.2873 -3.2390
N -3.5267 -1.4957 4.3502
H -1.9715 0.6510 4.1465
H -1.6466 -2.4488 0.3198
C -1.0683 0.2721 2.2390
H 4.7608 2.2679 -2.3424
C 1.0047 -0.4665 -2.1962
C -1.8985 -0.0299 3.3084
N 3.0182 3.3330 -2.1251
C 1.6949 0.8456 -2.1450
H 0.4959 0.7164 0.1967
H -0.4938 1.1896 2.2590
C 3.0795 0.9335 -2.2670
H -3.1124 -2.9846 2.1949
C -2.5375 -2.0675 2.2107
H -3.2962 -1.0565 5.2253

**C=C(/C=C/c1ccc(OC)cc1)B(O)O, C11H13BO3**

Rotational constants (GHz): 1.940, 0.206, 0.189

28
C=C(/C=C/c1ccc(OC)cc1)B(O)O C11H13BO3
O -3.6969 -1.0126 3.8623
C 2.9569 -0.4024 -4.4942
C 2.2735 0.9919 -1.2190
O 3.0734 0.3862 -3.3259
H -4.5592 -1.3566 3.6192
H -1.4134 -0.9658 0.6642
C 0.1838 -0.8062 -1.3876
C -1.7162 0.3236 3.0458
C 2.1344 0.1991 -2.3633
H 3.0995 1.6869 -1.1721
C -0.7365 0.5222 1.9780
H 1.5077 1.5051 0.6916
O -3.7377 -0.4009 1.6064
H -0.5868 1.4327 4.4634
H -2.1840 0.7236 5.0718
C 1.3730 0.8811 -0.1805
C -0.6831 -0.1799 0.8302
H 0.0181 1.2790 2.1679
H -3.2640 0.0987 0.9396
H 3.7835 -0.1129 -5.1338
C 0.3011 -0.0245 -0.2409
C 1.0830 -0.7056 -2.4482
H -0.6318 -1.5145 -1.4605
C -1.4835 0.8583 4.2602
H 3.0319 -1.4657 -4.2605
H 0.9499 -1.3312 -3.3171
B -3.0899 -0.4006 2.8101
H 2.0133 -0.2090 -5.0071